**Vibrations of C=C[C@H](C(=O)c1ccccn1)[C@H]1[C@@H](S)C[C@H](S(C)(=O)=O)N[C@H]1CC, C17H24N2O3S2, calculated (isolated molecules, harmonic)**

Harmonic vibrations (cm^-1): 18, 34, 38, 42, 53, 76, 94, 97, 112, 120, 143, 152, 158, 184, 190, 203, 224, 231, 232, 266, 273, 280, 288, 303, 326, 349, 361, 375, 386, 409, 425, 443, 460, 488, 498, 523, 573, 608, 622, 627, 640, 682, 710, 719, 740, 756, 771, 780, 818, 829, 855, 871, 904, 914, 924, 935, 937, 959, 963, 976, 983, 989, 1005, 1012, 1018, 1021, 1034, 1039, 1065, 1072, 1101, 1112, 1122, 1140, 1160, 1163, 1171, 1185, 1200, 1223, 1235, 1262, 1273, 1283, 1290, 1306, 1313, 1316, 1319, 1333, 1338, 1345, 1353, 1360, 1365, 1386, 1397, 1413, 1420, 1438, 1457, 1460, 1467, 1470, 1487, 1496, 1502, 1503, 1510, 1518, 1618, 1634, 1680, 1738, 2700, 2985, 3027, 3043, 3049, 3051, 3058, 3060, 3088, 3089, 3104, 3114, 3125, 3137, 3143, 3160, 3164, 3170, 3175, 3194, 3210, 3221, 3236, 3570
Zero-point energy: 247.2 kcal/mol
Entropy at 298.15 K (vibrations below 60 cm^-1 counted as 60): 690.9 J/(mol K)
Rotational constants (GHz): 0.370, 0.132, 0.116